Geometry and vibrations, calculated (gas phase, Å, at the energy minimum):

**COC(=O)[C@@](N)(c1cc(C(N)=O)cnn1)[C@H](O)[Si](C)(C)C, C12H20N4O4Si**

Harmonic vibrations (cm^-1): 25, 37, 46, 58, 66, 75, 95, 120, 132, 142, 148, 151, 160, 176, 180, 195, 201, 211, 215, 220, 230, 275, 291, 304, 307, 330, 341, 349, 362, 379, 387, 405, 446, 525, 552, 593, 598, 621, 632, 647, 678, 688, 704, 712, 728, 765, 766, 775, 781, 798, 804, 857, 868, 871, 890, 927, 941, 971, 991, 994, 1038, 1041, 1092, 1095, 1124, 1160, 1170, 1184, 1193, 1221, 1247, 1260, 1266, 1287, 1288, 1295, 1304, 1350, 1388, 1422, 1428, 1450, 1457, 1462, 1463, 1472, 1474, 1478, 1484, 1498, 1506, 1586, 1628, 1646, 1670, 1766, 1793, 3016, 3026, 3027, 3030, 3070, 3104, 3106, 3109, 3116, 3123, 3128, 3156, 3186, 3214, 3226, 3488, 3564, 3598, 3668, 3731
Zero-point energy: 204.6 kcal/mol
Entropy at 298.15 K (vibrations below 60 cm^-1 counted as 60): 683.8 J/(mol K)
Rotational constants (GHz): 0.448, 0.189, 0.161

41
COC(=O)[C@@](N)(c1cc(C(N)=O)cnn1)[C@H](O)[Si](C)(C)C
H 0.066 1.122 -3.177
H 0.199 -0.732 -0.914
C 2.986 2.153 -0.628
C -1.927 -2.442 1.972
H 3.598 0.139 -3.153
H 3.732 2.559 -1.313
H 1.979 -0.515 1.201
H -3.497 -2.248 3.434
H -0.140 -4.195 1.295
C -2.744 -1.733 2.856
H 1.426 2.161 -3.591
H 1.245 2.052 1.424
N -1.051 -4.610 1.348
C 0.860 -0.113 -0.298
O -1.812 1.166 -0.679
H 0.311 2.650 -2.318
H -3.109 2.782 -0.613
H 2.345 -1.079 -2.925
O -0.601 2.872 0.142
C 0.819 1.794 -2.761
Si 1.912 0.916 -1.524
C -1.008 -1.720 1.244
C -0.837 1.695 0.064
C -2.107 -3.926 1.863
H -2.059 2.715 -2.042
H 2.397 2.991 -0.252
O -3.145 -4.460 2.199
C -0.962 -0.343 1.468
H 0.330 1.386 2.586
H 3.517 1.697 0.208
H -0.340 -2.178 0.532
H -1.116 -5.612 1.357
C -0.010 0.607 0.753
N -2.649 -0.423 3.049
O 1.734 -1.009 0.403
H 3.601 -0.878 -1.705
C -2.647 2.126 -1.344
C 2.963 -0.344 -2.408
H -3.396 1.543 -1.868
N 0.880 1.168 1.762
N -1.745 0.267 2.352

**COC(=O)[C@@H](N)[C@@H]1CN(C)[C@@H]1C, C8H16N2O2**

Harmonic vibrations (cm^-1): 41, 63, 97, 126, 154, 179, 188, 212, 224, 225, 272, 292, 300, 322, 379, 412, 448, 516, 558, 670, 729, 760, 799, 855, 901, 910, 947, 969, 1007, 1038, 1049, 1071, 1098, 1130, 1162, 1185, 1186, 1202, 1218, 1227, 1233, 1248, 1260, 1281, 1294, 1330, 1350, 1367, 1391, 1424, 1430, 1450, 1481, 1497, 1497, 1500, 1504, 1508, 1509, 1516, 1677, 1792, 2944, 2950, 2989, 3015, 3036, 3066, 3076, 3080, 3106, 3112, 3120, 3133, 3148, 3180, 3482, 3568
Zero-point energy: 153.9 kcal/mol
Entropy at 298.15 K (vibrations below 60 cm^-1 counted as 60): 473.6 J/(mol K)
Rotational constants (GHz): 1.843, 0.512, 0.500

28
COC(=O)[C@@H](N)[C@@H]1CN(C)[C@@H]1C
H -0.793 -3.621 2.307
C 0.947 -0.416 0.614
H -2.106 -0.208 -1.054
O 0.993 -2.834 0.598
C -0.130 -3.050 2.952
H 1.371 0.169 1.437
H 0.743 3.420 -0.732
H 1.506 0.009 -1.298
C -0.362 1.625 -0.331
H 2.016 -1.449 -0.756
H 1.755 2.046 -0.270
N 1.885 -0.479 -0.495
H -1.292 1.084 -3.571
C 0.808 2.547 -0.082
C 0.715 -1.808 1.167
N -0.443 1.003 -1.670
C -1.241 1.684 -2.664
C -0.416 0.205 0.285
H -0.603 -2.847 3.906
H -1.069 0.107 1.148
H 0.795 -3.602 3.090
H -2.265 1.873 -2.310
C -1.010 -0.221 -1.072
H 0.798 2.901 0.950
H -1.304 2.145 -0.096
H -0.779 2.638 -2.915
O 0.140 -1.766 2.377
H -0.660 -1.154 -1.515